Reaction thermochemistry (calculated, gas phase, 298.15 K, ±0.5 kcal/mol)

reaction,type,reaction enthalpy (kcal/mol)
O=CCOCF + CO ⇌ COC(O)COCF,addition of methanol to the carbonyl group,-12.8
O=CCOCF + C ⇌ CC=O + COCF,exchange of groups with methane,1.7
O=CCOCO ⇌ O=CCOC=O + [H][H],loss of hydrogen from the alcohol,4.6
O=CCOCO + O ⇌ OCOCC(O)O,hydration of the carbonyl group,-11.1
O=[N+]([O-])COCBr + ClCl ⇌ O=[N+]([O-])C(Cl)OCBr + Cl,chlorination of a saturated carbon,-23.1
O=[N+]([O-])COCBr + 3 [H][H] ⇌ NCOCBr + 2 O,reduction of the nitro group with hydrogen,-110.5
O=[N+]([O-])COCCO ⇌ C=COC[N+](=O)[O-] + O,loss of water,8.2
O=[N+]([O-])COCCO + C ⇌ CCOC[N+](=O)[O-] + CO,exchange of groups with methane,5.7
O=[N+]([O-])COCCl + 3 [H][H] ⇌ NCOCCl + 2 O,reduction of the nitro group with hydrogen,-110.1
O=[N+]([O-])COCCl + O ⇌ O=[N+]([O-])COCO + Cl,exchange of chlorine for hydroxyl,-0.8
O=[N+]([O-])COCF + 3 [H][H] ⇌ NCOCF + 2 O,reduction of the nitro group with hydrogen,-110.2
O=[N+]([O-])COCF + ClCl ⇌ O=[N+]([O-])C(Cl)OCF + Cl,chlorination of a saturated carbon,-24.0
OCCOCBr + C ⇌ CCOCBr + CO,exchange of groups with methane,5.9
OCCOCBr ⇌ C=COCBr + O,loss of water,8.2
OCCOCC(F)(F)F + C ⇌ CCOCC(F)(F)F + CO,exchange of groups with methane,6.0
OCCOCC(F)(F)F + C ⇌ CCOCCO + FC(F)F,exchange of groups with methane,4.8
OCCOCCO + C ⇌ CCO + COCCO,exchange of groups with methane,6.3
OCCOCCO ⇌ O=CCOCCO + [H][H],loss of hydrogen from the alcohol,20.6
OCCOCF ⇌ C=COCF + O,loss of water,8.0
OCCOCF + C ⇌ CCO + COCF,exchange of groups with methane,6.2
OCCOCO ⇌ O=COCCO + [H][H],loss of hydrogen from the alcohol,4.5
OCCOCO + ClCl ⇌ OCOC(Cl)CO + Cl,chlorination of a saturated carbon,-32.8
OCOCC1CC1 + [H][H] ⇌ CCCCOCO,opening of the three-membered ring with hydrogen,-36.4
OCOCC1CC1 + ClCl ⇌ OCOCC1(Cl)CC1 + Cl,chlorination of a saturated carbon,-29.5